## Calculated conformers (gas phase, atoms numbered as in the SMILES, hydrogens last, machine-learned potential, ±0.4 kJ/mol)

### OC[C@@H](Cl)S[C@@H]1CC[C@@H]2SC[C@H]3CCN[C@@]321

| conformer | shape | ΔE (kJ/mol) |
| --- | --- | --- |
| 1 | H17-O1-C2-C3 -61°; O1-C2-C3-Cl4 61°; C2-C3-S5-C6 175°; C3-S5-C6-C7 -59° | 0.0 |
| 2 | H17-O1-C2-C3 56°; O1-C2-C3-Cl4 169°; C2-C3-S5-C6 163°; C3-S5-C6-C7 -109° | 1.7 |
| 3 | H17-O1-C2-C3 67°; O1-C2-C3-Cl4 -61°; C2-C3-S5-C6 -70°; C3-S5-C6-C7 -120° | 6.1 |
| 4 | H17-O1-C2-C3 -61°; O1-C2-C3-Cl4 61°; C2-C3-S5-C6 107°; C3-S5-C6-C7 -152° | 7.7 |
| 5 | H17-O1-C2-C3 -61°; O1-C2-C3-Cl4 62°; C2-C3-S5-C6 102°; C3-S5-C6-C7 -69° | 11.2 |

### OC[C@@H](Cl)S[C@@H]1CC[C@@H]2SC[C@H]3CCN[C@]321

| conformer | shape | ΔE (kJ/mol) |
| --- | --- | --- |
| 1 | H17-O1-C2-C3 81°; O1-C2-C3-Cl4 -179°; C2-C3-S5-C6 -55°; C3-S5-C6-C7 -127°; hydrogen bond O1-H···N15 1.91 Å | 0.0 |
| 2 | H17-O1-C2-C3 -61°; O1-C2-C3-Cl4 61°; C2-C3-S5-C6 177°; C3-S5-C6-C7 -65° | 15.8 |
| 3 | H17-O1-C2-C3 56°; O1-C2-C3-Cl4 169°; C2-C3-S5-C6 166°; C3-S5-C6-C7 -69° | 17.8 |
| 4 | H17-O1-C2-C3 -60°; O1-C2-C3-Cl4 60°; C2-C3-S5-C6 -70°; C3-S5-C6-C7 -104° | 18.4 |
| 5 | H17-O1-C2-C3 56°; O1-C2-C3-Cl4 169°; C2-C3-S5-C6 163°; C3-S5-C6-C7 -78° | 21.3 |

### OC[C@@H]1NCC[C@@]1(/C=N/c1ccc(Cl)[nH]1)C(F)(F)F

| conformer | shape | ΔE (kJ/mol) |
| --- | --- | --- |
| 1 | H20-O1-C2-C3 -84°; O1-C2-C3-N4 51°; C6-C7-C8-N9 -18°; C8-N9-C10-C11 -151°; C6-C7-C16-F17 58°; hydrogen bond N15-H···O1 2.18 Å | 0.0 |
| 2 | H20-O1-C2-C3 64°; O1-C2-C3-N4 47°; C6-C7-C8-N9 -56°; C8-N9-C10-C11 -13°; C6-C7-C16-F17 55°; hydrogen bond O1-H···N9 1.90 Å; hydrogen bond N4-H···O1 2.19 Å | 0.0 |
| 3 | H20-O1-C2-C3 -84°; O1-C2-C3-N4 54°; C6-C7-C8-N9 -18°; C8-N9-C10-C11 27°; C6-C7-C16-F17 59° | 2.1 |
| 4 | H20-O1-C2-C3 -159°; O1-C2-C3-N4 58°; C6-C7-C8-N9 -19°; C8-N9-C10-C11 20°; C6-C7-C16-F17 59° | 2.9 |
| 5 | H20-O1-C2-C3 171°; O1-C2-C3-N4 53°; C6-C7-C8-N9 150°; C8-N9-C10-C11 -18°; C6-C7-C16-F17 167° | 7.4 |